Geometry (computed, gas phase, Å, at the energy minimum)

21
C7H11N3
N 2.726 -1.292 0.457
H -1.527 2.050 -0.826
H -1.973 -2.717 2.512
H 0.177 -2.070 -1.220
H 0.580 -0.402 -1.656
H -1.595 -0.621 -0.471
H -0.901 1.033 1.315
C -0.524 1.767 -0.526
H 2.002 1.464 -0.049
H 0.374 3.031 -1.935
C 0.533 2.308 -1.147
C -0.660 -0.576 0.104
C -1.909 -2.108 1.622
C 0.450 -1.094 -0.823
H 2.531 2.662 -1.106
H -2.779 -2.075 0.979
H 0.061 -1.470 1.980
C -0.803 -1.430 1.325
N 1.848 1.950 -0.920
C 1.728 -1.209 -0.121
N -0.340 0.797 0.508

Structure: C=C[C@H](CC#N)N/C=C\N

46
C14H24F2N2O3S
C -0.845 -0.862 -1.078
C 1.731 2.631 -4.143
H 2.443 2.686 -3.327
C 0.654 -0.703 -0.805
H 2.142 3.106 -5.031
C 0.387 -1.273 3.755
F 0.763 -2.615 0.581
H -1.145 -2.550 -2.398
S 1.386 0.922 -4.604
C -1.176 -1.464 -2.448
H -3.550 1.725 4.132
C -1.105 -0.939 3.694
H -1.585 -1.456 2.863
H -0.251 1.082 -2.883
N -2.255 1.150 2.750
H 2.226 -0.583 -2.347
H -3.494 0.100 3.962
H -2.366 0.716 1.843
H 0.531 -1.729 -3.762
H 0.747 -1.388 4.776
H 0.809 3.140 -3.867
H -1.291 0.131 -1.005
C 1.393 0.017 -1.974
C 1.170 1.576 -0.310
H 2.395 -1.912 -0.311
C -0.232 -0.975 -3.558
N -3.482 0.979 3.453
H -2.202 -1.189 -2.692
C 1.328 -2.025 -0.509
C 0.910 0.248 0.385
C -1.105 0.575 3.414
C 0.479 0.315 -3.159
F 1.192 -2.905 -1.538
O 1.086 -0.141 3.192
H -0.777 -0.818 -4.488
H 1.813 -0.062 0.917
H 0.220 2.033 -0.612
H 0.635 -2.165 3.184
H -0.940 1.122 4.344
O -0.179 0.260 1.279
H -1.615 -1.205 4.617
O 1.962 1.207 -1.421
H 1.737 2.288 0.285
H 0.591 1.699 2.546
H -1.295 -1.451 -0.281
C 0.159 0.699 2.580

Structure: CS[C@H]1CCC[C@]2(C(F)F)[C@H](O[C@@H]3OCC[C@@H]3NN)CO[C@H]12

46
C14H24F2N2O3S
C -0.919 2.950 2.382
H -2.357 1.733 1.659
C 0.980 -2.512 -2.545
H 1.793 0.111 -2.408
N -1.434 0.749 3.152
F -1.599 1.582 -1.546
H -1.438 3.856 2.073
C 2.028 0.189 0.209
C -1.418 0.252 -1.292
H -2.338 -5.135 -2.068
H 0.852 -3.427 -3.122
F -2.134 -0.038 -0.173
C 0.171 2.635 1.318
H -0.672 -5.341 -1.506
H 0.027 4.260 3.825
H 1.211 1.479 3.529
H 0.351 0.849 -3.076
C 0.283 -2.640 -1.194
H 1.063 1.875 -0.808
H 2.085 3.001 3.851
C 0.388 -1.347 -0.392
H 2.200 0.370 1.268
O 1.418 2.801 1.936
S -1.479 -3.083 -1.306
C -1.341 -4.702 -2.079
C 0.479 -1.305 -3.325
C -0.102 3.192 3.657
H 2.923 0.457 -0.351
H 0.765 -3.419 -0.600
C 0.794 0.976 -0.248
C 1.238 2.554 3.338
O 1.754 -1.194 -0.026
N -1.954 1.946 2.566
H -1.870 -0.303 -2.111
H -1.000 -4.634 -3.109
H 0.154 3.317 0.464
H 0.998 -1.237 -4.282
H -0.582 -1.429 -3.550
C 0.065 -0.040 -1.138
O -0.030 1.326 0.846
C 0.716 -0.024 -2.533
H 2.049 -2.402 -2.352
H -2.206 0.295 3.619
H -0.589 2.743 4.517
H -1.086 0.132 2.426
H -0.238 -1.419 0.503

Structure: CS[C@H]1CCC[C@]2(C(F)F)[C@@H](O[C@@H]3OCC[C@@H]3NN)CO[C@H]12